Relaxed molecules, calculated positions (Å). Atoms in the order of the SMILES, hydrogens last

| atom | x (Å) | y (Å) | z (Å) |
| --- | --- | --- | --- |
| F1 | 1.506 | 3.441 | 1.930 |
| C2 | 1.720 | 2.929 | 0.688 |
| F3 | 0.879 | 3.574 | -0.158 |
| C4 | 1.411 | 1.454 | 0.698 |
| N5 | 1.819 | 0.904 | -0.577 |
| C6 | 1.154 | -0.033 | -1.127 |
| C7 | -0.043 | -0.759 | -0.645 |
| C8 | -0.210 | -1.163 | 0.681 |
| C9 | -1.348 | -1.861 | 1.065 |
| C10 | -2.337 | -2.154 | 0.131 |
| C11 | -2.173 | -1.768 | -1.195 |
| C12 | -1.026 | -1.089 | -1.582 |
| H13 | 2.741 | 3.153 | 0.386 |
| H14 | 2.003 | 1.005 | 1.497 |
| H15 | 0.350 | 1.329 | 0.931 |
| H16 | 1.502 | -0.336 | -2.113 |
| H17 | 0.562 | -0.959 | 1.409 |
| H18 | -1.463 | -2.178 | 2.092 |
| H19 | -3.225 | -2.689 | 0.433 |
| H20 | -2.933 | -2.002 | -1.926 |
| H21 | -0.889 | -0.800 | -2.616 |

Bonds of each atom but hydrogen, with their lengths:
F1: C2 1.360
C2: F1 1.360, F3 1.356, C4 1.507, H13 1.088
F3: C2 1.356
C4: C2 1.507, N5 1.447, H14 1.091, H15 1.093
N5: C4 1.447, C6 1.274
C6: N5 1.274, C7 1.481, H16 1.089
C7: C6 1.481, C8 1.396, C12 1.398
C8: C7 1.396, C9 1.389, H17 1.081
C9: C8 1.389, C10 1.392, H18 1.081
C10: C9 1.392, C11 1.391, H19 1.080
C11: C10 1.391, C12 1.388, H20 1.080
C12: C7 1.398, C11 1.388, H21 1.082

Double bond: N5=C6
Aromatic bonds: C7:C8, C7:C12, C8:C9, C9:C10, C10:C11, C11:C12

SMILES: FC(F)C/N=C\c1ccccc1


| atom | x (Å) | y (Å) | z (Å) |
| --- | --- | --- | --- |
| O1 | 1.283 | 1.914 | -1.271 |
| C2 | 0.942 | 0.814 | -0.925 |
| N3 | 1.651 | -0.347 | -1.178 |
| C4 | 1.057 | -1.501 | -0.719 |
| O5 | 1.472 | -2.621 | -0.866 |
| C6 | -0.221 | -1.093 | -0.003 |
| C7 | -1.389 | -1.865 | -0.564 |
| F8 | -1.580 | -1.524 | -1.866 |
| F9 | -2.520 | -1.521 | 0.106 |
| C10 | -0.329 | 0.429 | -0.175 |
| C11 | -0.468 | 1.120 | 1.155 |
| C12 | 0.204 | 2.364 | 1.518 |
| O13 | 0.702 | 1.091 | 1.972 |
| H14 | 2.523 | -0.347 | -1.684 |
| H15 | -0.108 | -1.369 | 1.047 |
| H16 | -1.257 | -2.942 | -0.510 |
| H17 | -1.174 | 0.694 | -0.812 |
| H18 | -1.381 | 0.863 | 1.683 |
| H19 | 0.827 | 2.862 | 0.791 |
| H20 | -0.231 | 2.974 | 2.298 |

Bonds of each atom but hydrogen, with their lengths:
O1: C2 1.202
C2: O1 1.202, N3 1.384, C10 1.525
N3: C2 1.384, C4 1.377, H14 1.008
C4: N3 1.377, O5 1.203, C6 1.521
O5: C4 1.203
C6: C4 1.521, C7 1.508, C10 1.535, H15 1.092
C7: C6 1.508, F8 1.359, F9 1.359, H16 1.086
F8: C7 1.359
F9: C7 1.359
C10: C2 1.525, C6 1.535, C11 1.505, H17 1.091
C11: C10 1.505, C12 1.460, O13 1.427, H18 1.086
C12: C11 1.460, O13 1.440, H19 1.079, H20 1.082
O13: C11 1.427, C12 1.440

Double bonds: O1=C2, C4=O5

SMILES: O=C1NC(=O)[C@H](C(F)F)[C@H]1[C@@H]1CO1


| atom | x (Å) | y (Å) | z (Å) |
| --- | --- | --- | --- |
| N1 | 1.417 | -1.212 | 0.517 |
| C2 | 1.680 | 0.147 | 0.050 |
| C3 | 0.371 | 0.864 | -0.281 |
| C4 | -0.378 | 0.166 | -1.387 |
| C5 | -1.482 | -0.438 | -0.947 |
| C6 | -1.694 | -0.223 | 0.528 |
| C7 | -0.646 | 0.850 | 0.882 |
| H8 | 0.983 | -1.751 | -0.222 |
| H9 | 2.281 | -1.679 | 0.755 |
| H10 | 2.336 | 0.187 | -0.828 |
| H11 | 2.181 | 0.686 | 0.856 |
| H12 | 0.630 | 1.886 | -0.568 |
| H13 | -0.015 | 0.127 | -2.406 |
| H14 | -2.145 | -1.034 | -1.559 |
| H15 | -1.521 | -1.150 | 1.078 |
| H16 | -2.711 | 0.102 | 0.752 |
| H17 | -0.159 | 0.646 | 1.834 |
| H18 | -1.129 | 1.825 | 0.948 |

Bonds of each atom but hydrogen, with their lengths:
N1: C2 1.461, H8 1.012, H9 1.011
C2: N1 1.461, C3 1.529, H10 1.097, H11 1.091
C3: C2 1.529, C4 1.507, C7 1.545, H12 1.093
C4: C3 1.507, C5 1.333, H13 1.082
C5: C4 1.333, C6 1.506, H14 1.081
C6: C5 1.506, C7 1.541, H15 1.092, H16 1.091
C7: C3 1.545, C6 1.541, H17 1.089, H18 1.090

Double bond: C4=C5

SMILES: NC[C@H]1C=CCC1


| atom | x (Å) | y (Å) | z (Å) |
| --- | --- | --- | --- |
| C1 | 1.177 | 2.460 | 0.883 |
| C2 | 1.823 | 1.465 | -0.022 |
| C3 | 1.385 | 0.244 | -0.360 |
| P4 | -0.134 | -0.515 | 0.148 |
| O5 | -0.948 | 0.199 | 1.133 |
| O6 | -0.916 | -0.832 | -1.203 |
| C7 | -1.720 | 0.212 | -1.762 |
| O8 | 0.360 | -1.957 | 0.547 |
| C9 | -0.611 | -2.891 | 1.039 |
| H10 | 1.863 | 2.709 | 1.696 |
| H11 | 0.992 | 3.385 | 0.337 |
| H12 | 0.245 | 2.092 | 1.300 |
| H13 | 2.771 | 1.775 | -0.453 |
| H14 | 1.984 | -0.356 | -1.035 |
| H15 | -2.430 | 0.576 | -1.025 |
| H16 | -2.241 | -0.218 | -2.610 |
| H17 | -1.088 | 1.034 | -2.100 |
| H18 | -0.056 | -3.750 | 1.398 |
| H19 | -1.180 | -2.446 | 1.852 |
| H20 | -1.280 | -3.189 | 0.235 |

Bonds of each atom but hydrogen, with their lengths:
C1: C2 1.492, H10 1.093, H11 1.090, H12 1.085
C2: C1 1.492, C3 1.340, H13 1.087
C3: C2 1.340, P4 1.772, H14 1.084
P4: C3 1.772, O5 1.464, O6 1.593, O8 1.576
O5: P4 1.464
O6: P4 1.593, C7 1.431
C7: O6 1.431, H15 1.086, H16 1.084, H17 1.091
O8: P4 1.576, C9 1.434
C9: O8 1.434, H18 1.084, H19 1.088, H20 1.088

Double bonds: C2=C3, P4=O5

SMILES: C/C=C\P(=O)(OC)OC